A distorted molecule: calculated positions (Å) and forces (eV/Å, ±0.009); atoms in the order of the SMILES, hydrogens last

# O=C(CO)C(=O)c1ccc(Cl)cc1

Energy above the relaxed shape: 1.039 eV

20
positions, forces
O -0.504 -2.288 -0.627 2.317 0.991 -0.066
C 0.630 -1.756 -0.736 -4.066 -0.615 0.227
C 1.583 -2.303 -1.696 2.306 -0.049 -0.422
O 1.134 -3.343 -2.486 -3.474 -0.963 1.235
C 1.045 -0.534 0.077 3.499 -3.111 -1.126
O 2.272 -0.608 0.306 -1.518 1.090 0.387
C 0.139 0.447 0.477 -2.678 2.394 0.826
C 0.541 1.419 1.420 -2.213 -1.092 -1.467
C -0.391 2.359 1.860 3.092 2.842 1.764
C -1.592 2.519 1.294 -2.021 -1.557 -1.311
Cl -2.730 3.728 1.851 0.659 -0.547 -0.408
C -2.013 1.530 0.329 -2.503 2.747 1.564
C -1.226 0.512 -0.046 2.573 -0.285 0.799
H 1.938 -1.516 -2.360 -0.020 0.449 0.089
H 2.489 -2.595 -1.132 -0.305 0.038 -0.090
H 0.177 -3.534 -2.111 2.566 0.376 -1.118
H 1.519 1.367 1.765 1.501 0.113 0.750
H -0.023 3.210 2.526 -0.554 -1.536 -0.595
H -3.088 1.664 0.079 1.002 -0.562 -0.401
H -1.607 -0.235 -0.682 -0.164 -0.725 -0.637